## Tautomers, calculated (isolated molecules, 298.15 K, machine-learned potential, ±0.014 eV)

tautomer A: tautomer B | ΔH (A to B) (eV) | ΔG (A to B) (eV)
NC(=O)CNCS: N=C(O)CNCS | 0.522 | 0.538
NC(=O)CNCS: NC(O)=CNCS | 0.879 | 0.885